**Computed tautomeric equilibria (isolated molecules, 298.15 K, ±2 kJ/mol)**

| tautomer A | tautomer B | ΔH (A to B) (kJ/mol) | ΔG (A to B) (kJ/mol) |
| --- | --- | --- | --- |
| C=CCNC(=O)C(N)C1CC1 | C=CCNC(O)C(N)=C1CC1 | 146.5 | 147.3 |
| C=CCNC(=O)C(N)C1CC1 | C=CCNC(O)C(=N)C1CC1 | 81.8 | 82.9 |
| C=CCNC(=O)C(N)C1CC1 | C=CCN=C(O)C(N)C1CC1 | 58.0 | 59.7 |
| C=CCNC(=O)C(N)C1CC1 | C=CCNC(O)=C(N)C1CC1 | 104.2 | 105.0 |
| C=CCNC(=O)C(N)C=C | C=CCN=C(O)C(N)C=C | 56.0 | 57.7 |
| C=CCNC(=O)C(N)C=C | C=CCNC(O)=C(N)C=C | 67.7 | 69.2 |
| C=CCNC(=O)C(N)C=C | C=CCNC(O)C(=N)C=C | 82.1 | 82.2 |
| C=CCNC(=O)C(N)CO | C=CCN=C(O)C(N)CO | 52.3 | 53.9 |
| C=CCNC(=O)C(N)CO | C=CCNC(O)=C(N)CO | 111.3 | 109.6 |
| C=CCNC(=O)C(N)CO | C=CCNC(O)C(N)C=O | 88.7 | 86.2 |
| C=CCNC(=O)C(N)CO | C=CCNC(O)C(N)=CO | 106.2 | 107.1 |
| C=CCNC(=O)C(N)Cc1ccccc1 | C=CCNC(O)C(N)=Cc1ccccc1 | 101.7 | 102.0 |
| C=CCNC(=O)C(N)Cc1ccccc1 | C=CCN=C(O)C(N)Cc1ccccc1 | 57.4 | 58.8 |
| C=CCNC(=O)C(N)Cc1ccccc1 | C=CCNC(O)C(=N)Cc1ccccc1 | 92.9 | 92.0 |
| C=CCNC(=O)C(N)Cc1ccccc1 | C=CCNC(O)=C(N)Cc1ccccc1 | 106.5 | 105.3 |